**Proton affinity by substituent (computed, gas phase, 298.15 K, machine-learned potential, ±0.5 kcal/mol)**

substituent: molecule, product, proton affinity (kcal/mol)
- cyano: CC(C)CNS(=O)(=O)CC#N, CC(C)CNS(=O)(=[OH+])CC#N, 185.3
- nitro: CC(C)CNS(=O)(=O)C[N+](=O)[O-], CC(C)CNS(=O)(=[OH+])C[N+](=O)[O-], 186.2
- trifluoromethyl: CC(C)CNS(=O)(=O)CC(F)(F)F, CC(C)CNS(=O)(=[OH+])CC(F)(F)F, 188.0
- fluoro: CC(C)CNS(=O)(=O)CF, CC(C)CNS(=O)(=[OH+])CF, 189.3
- chloro: CC(C)CNS(=O)(=O)CCl, CC(C)CNS(=O)(=[OH+])CCl, 190.5
- bromo: CC(C)CNS(=O)(=O)CBr, CC(C)CNS(=O)(=[OH+])CBr, 191.8
- hydroxy: CC(C)CNS(=O)(=O)CO, CC(C)CNS(=O)(=[OH+])CO, 193.5
- methylsulfonyl: CC(C)CNS(=O)(=O)CS(C)(=O)=O, CC(C)CNS(=O)(=[OH+])CS(C)(=O)=O, 194.3
- ethynyl: C#CCS(=O)(=O)NCC(C)C, C#CCS(=O)(=[OH+])NCC(C)C, 194.3
- mercapto: CC(C)CNS(=O)(=O)CS, CC(C)CNS(=O)(=[OH+])CS, 194.5
- carboxy: CC(C)CNS(=O)(=O)CC(=O)O, CC(C)CNS(=O)(=[OH+])CC(=O)O, 195.2
- methoxy: COCS(=O)(=O)NCC(C)C, COCS(=O)(=[OH+])NCC(C)C, 195.8
- H: CC(C)CNS(C)(=O)=O, CC(C)CNS(C)(=O)=[OH+], 196.4
- formyl: CC(C)CNS(=O)(=O)CC=O, CC(C)CNS(=O)(=[OH+])CC=O, 196.7
- vinyl: C=CCS(=O)(=O)NCC(C)C, C=CCS(=O)(=[OH+])NCC(C)C, 197.4
- methylthio: CSCS(=O)(=O)NCC(C)C, CSCS(=O)(=[OH+])NCC(C)C, 198.2
- methyl: CCS(=O)(=O)NCC(C)C, CCS(=O)(=[OH+])NCC(C)C, 198.5
- ethyl: CCCS(=O)(=O)NCC(C)C, CCCS(=O)(=[OH+])NCC(C)C, 198.8
- phenyl: CC(C)CNS(=O)(=O)Cc1ccccc1, CC(C)CNS(=O)(=[OH+])Cc1ccccc1, 199.5
- cyclopropyl: CC(C)CNS(=O)(=O)CC1CC1, CC(C)CNS(=O)(=[OH+])CC1CC1, 199.9
- amino: CC(C)CNS(=O)(=O)CN, CC(C)CNS(=O)(=[OH+])CN, 200.0
- isopropyl: CC(C)CNS(=O)(=O)CC(C)C, CC(C)CNS(=O)(=[OH+])CC(C)C, 200.1
- acetoxy: CC(=O)OCS(=O)(=O)NCC(C)C, CC(=O)OCS(=O)(=[OH+])NCC(C)C, 201.0
- tert-butyl: CC(C)CNS(=O)(=O)CC(C)(C)C, CC(C)CNS(=O)(=[OH+])CC(C)(C)C, 201.3
- acetyl: CC(=O)CS(=O)(=O)NCC(C)C, CC(=O)CS(=O)(=[OH+])NCC(C)C, 201.3
- benzyl: CC(C)CNS(=O)(=O)CCc1ccccc1, CC(C)CNS(=O)(=[OH+])CCc1ccccc1, 201.8
- methoxycarbonyl: COC(=O)CS(=O)(=O)NCC(C)C, COC(=O)CS(=O)(=[OH+])NCC(C)C, 202.1
- hydroxymethyl: CC(C)CNS(=O)(=O)CCO, CC(C)CNS(=O)(=[OH+])CCO, 204.5